## Computed electron affinities of radicals (gas phase, 298.15 K, machine-learned potential, ±0.6 kcal/mol)

{"radical": "[CH2]C(=O)OC1CC(C=C)CCC1C1CC1", "anion": "C=CC1CCC(C2CC2)C(OC([CH2-])=O)C1", "electron_affinity_kcal_per_mol": 42.8}